## Acidities of C#CCC(=O)NCBr (calculated, isolated molecules, 298.15 K, ±0.5 kcal/mol)

ion formed	atom	deprotonation enthalpy (kcal/mol)
C#C[CH-]C(=O)NCBr	C	343.7
[C-]#CCC(=O)NCBr	C	361.9